## Conformers (computed, isolated molecules, atoms numbered as in the SMILES, hydrogens last, ±0.1 kcal/mol)

### NC(=O)/C=C/[C@@H]1C[C@H]1Cc1ccccc1

conformer,shape,relative energy (kcal/mol)
1,H16-N1-C2-O3 -7°; N1-C2-C4-C5 -179°; C4-C5-C6-C7 -147°; C7-C8-C9-C10 -85°; C8-C9-C10-C11 95°,0.00
2,H16-N1-C2-O3 -155°; N1-C2-C4-C5 23°; C4-C5-C6-C7 -144°; C7-C8-C9-C10 155°; C8-C9-C10-C11 85°,1.36
3,H16-N1-C2-O3 -9°; N1-C2-C4-C5 -177°; C4-C5-C6-C7 93°; C7-C8-C9-C10 156°; C8-C9-C10-C11 86°,1.50
4,H16-N1-C2-O3 0°; N1-C2-C4-C5 -180°; C4-C5-C6-C7 30°; C7-C8-C9-C10 -87°; C8-C9-C10-C11 88°,1.61
5,H16-N1-C2-O3 -8°; N1-C2-C4-C5 -179°; C4-C5-C6-C7 47°; C7-C8-C9-C10 158°; C8-C9-C10-C11 -79°,1.77

### O=C(Nc1cccnc1)Nc1nccnc1OC(F)(F)F

conformer,shape,relative energy (kcal/mol)
1,O1-C2-N3-C4 0°; C2-N3-C4-C5 0°; O1-C2-N10-C11 180°; C2-N10-C11-N12 0°; N15-C16-O17-C18 1°; hydrogen bond N3-H···N12 1.90 Å,0.00
2,O1-C2-N3-C4 2°; C2-N3-C4-C5 179°; O1-C2-N10-C11 -178°; C2-N10-C11-N12 -3°; N15-C16-O17-C18 -2°; hydrogen bond N3-H···N12 1.90 Å,1.43

### CS(=O)(=O)[C@@H]1CCC=C1c1ccc(N)cc1

conformer,shape,relative energy (kcal/mol)
1,C1-S2-C5-C6 175°; C8-C9-C10-C11 145°; C12-C13-N14-H28 -26°,0.00
2,C1-S2-C5-C6 176°; C8-C9-C10-C11 146°; C12-C13-N14-H28 158°,0.05
3,C1-S2-C5-C6 74°; C8-C9-C10-C11 -22°; C12-C13-N14-H28 -26°,1.00
4,C1-S2-C5-C6 79°; C8-C9-C10-C11 -34°; C12-C13-N14-H28 27°,1.84

### COc1ccc(CO[SiH2]c2ccc(F)cc2)cc1

conformer,shape,relative energy (kcal/mol)
1,C1-O2-C3-C4 -177°; C5-C6-C7-O8 69°; C6-C7-O8-Si9 76°; C7-O8-Si9-C10 -62°; O8-Si9-C10-C11 -51°,0.00
2,C1-O2-C3-C4 -3°; C5-C6-C7-O8 74°; C6-C7-O8-Si9 73°; C7-O8-Si9-C10 -67°; O8-Si9-C10-C11 131°,0.91
3,C1-O2-C3-C4 179°; C5-C6-C7-O8 67°; C6-C7-O8-Si9 52°; C7-O8-Si9-C10 48°; O8-Si9-C10-C11 57°,1.07
4,C1-O2-C3-C4 179°; C5-C6-C7-O8 111°; C6-C7-O8-Si9 -52°; C7-O8-Si9-C10 -48°; O8-Si9-C10-C11 -60°,1.21